Calculated heats of reaction (isolated molecules, 298.15 K, from a machine-learned potential, ±1.2 kcal/mol)

| reaction | reaction enthalpy (kcal/mol) | ΔG (kcal/mol) |
| --- | --- | --- |
| CC(=O)Nc1nc(N=Nc2ccnc(C(=O)OC(N)=O)n2)co1 + O[N+](=O)[O-] = CC(=O)Nc1nc(N=Nc2nc(C(=O)OC(N)=O)ncc2[N+](=O)[O-])co1 + O | -20.3 | -18.7 |
| CC(=O)Nc1nc(N=Nc2ccnc(C(=O)OC(N)=O)n2)co1 + ClCl = CC(=O)Nc1nc(N=Nc2ccnc(C(=O)OC(N)=O)n2)c(Cl)o1 + Cl | -25.1 | -24.2 |
| CC(=O)Nc1nc(N=Nc2ccnc(C(=O)OC(N)=O)n2)co1 + C = CC + NC(=O)OC(=O)c1nccc(N=Nc2coc(NC=O)n2)n1 | 9.3 | 7.5 |
| CC(=O)Nc1nc(N=Nc2ccnc(C(=O)OC(N)=O)n2)co1 + ClCl = NC(=O)OC(=O)c1nccc(N=Nc2coc(NC(=O)CCl)n2)n1 + Cl | -22.8 | -22.1 |